# Bond strengths, computed (isolated molecules, 298.15 K, some bonds left out, ±0.02 eV)

## CC(=O)OCCC(F)F

{"bond": "C-O", "radicals_formed": "CC([O])=O + [CH2]CC(F)F", "bond_dissociation_enthalpy_ev": 3.851}
{"bond": "C-C", "radicals_formed": "[CH2]OC(C)=O + [CH2]C(F)F", "bond_dissociation_enthalpy_ev": 3.975}
{"bond": "C-C", "radicals_formed": "[CH3] (methyl radical) + O=[C]OCCC(F)F", "bond_dissociation_enthalpy_ev": 4.109}
{"bond": "C-C", "radicals_formed": "[CH2]COC(C)=O + F[CH]F", "bond_dissociation_enthalpy_ev": 4.187}
{"bond": "C-H", "radicals_formed": "CC(=O)O[CH]CC(F)F + [H] (hydrogen atom)", "bond_dissociation_enthalpy_ev": 4.271}
{"bond": "C-H", "radicals_formed": "[CH2]C(=O)OCCC(F)F + [H] (hydrogen atom)", "bond_dissociation_enthalpy_ev": 4.274}
{"bond": "C-O", "radicals_formed": "C[C]=O (acetyl radical) + [O]CCC(F)F", "bond_dissociation_enthalpy_ev": 4.335}
{"bond": "C-H", "radicals_formed": "CC(=O)OCC[C](F)F + [H] (hydrogen atom)", "bond_dissociation_enthalpy_ev": 4.410}
{"bond": "C-H", "radicals_formed": "CC(=O)OC[CH]C(F)F + [H] (hydrogen atom)", "bond_dissociation_enthalpy_ev": 4.426}
{"bond": "C-F", "radicals_formed": "CC(=O)OCC[CH]F + [F] (fluorine atom)", "bond_dissociation_enthalpy_ev": 5.268}

## C#CCC1CCN1

{"bond": "C-C", "radicals_formed": "C#C[CH2] + [CH]1CCN1", "bond_dissociation_enthalpy_ev": 3.333}
{"bond": "C-H", "radicals_formed": "C#C[CH]C1CCN1 + [H] (hydrogen atom)", "bond_dissociation_enthalpy_ev": 3.865}
{"bond": "C-H", "radicals_formed": "C#CC[C]1CCN1 + [H] (hydrogen atom)", "bond_dissociation_enthalpy_ev": 4.081}
{"bond": "C-H", "radicals_formed": "C#CCC1C[CH]N1 + [H] (hydrogen atom)", "bond_dissociation_enthalpy_ev": 4.088}
{"bond": "N-H", "radicals_formed": "C#CCC1CC[N]1 + [H] (hydrogen atom)", "bond_dissociation_enthalpy_ev": 4.112}
{"bond": "C-H", "radicals_formed": "C#CCC1[CH]CN1 + [H] (hydrogen atom)", "bond_dissociation_enthalpy_ev": 4.411}
{"bond": "C-C", "radicals_formed": "[C]#C + [CH2]C1CCN1", "bond_dissociation_enthalpy_ev": 5.426}
{"bond": "C-H", "radicals_formed": "[C]#CCC1CCN1 + [H] (hydrogen atom)", "bond_dissociation_enthalpy_ev": 5.771}

## CC(=O)NCC(=O)F

{"bond": "C-C", "radicals_formed": "[CH2]NC(C)=O + O=[C]F", "bond_dissociation_enthalpy_ev": 3.855}
{"bond": "C-C", "radicals_formed": "[CH3] (methyl radical) + O=[C]NCC(=O)F", "bond_dissociation_enthalpy_ev": 3.898}
{"bond": "C-N", "radicals_formed": "CC([NH])=O + [CH2]C(=O)F", "bond_dissociation_enthalpy_ev": 3.927}
{"bond": "C-N", "radicals_formed": "C[C]=O (acetyl radical) + [NH]CC(=O)F", "bond_dissociation_enthalpy_ev": 4.187}
{"bond": "C-H", "radicals_formed": "[CH2]C(=O)NCC(=O)F + [H] (hydrogen atom)", "bond_dissociation_enthalpy_ev": 4.362}
{"bond": "N-H", "radicals_formed": "CC(=O)[N]CC(=O)F + [H] (hydrogen atom)", "bond_dissociation_enthalpy_ev": 4.728}
{"bond": "C-F", "radicals_formed": "CC(=O)NC[C]=O + [F] (fluorine atom)", "bond_dissociation_enthalpy_ev": 5.275}

## CP(C)NC(=O)NF

{"bond": "F-N", "radicals_formed": "CP(C)NC([NH])=O + [F] (fluorine atom)", "bond_dissociation_enthalpy_ev": 3.082}
{"bond": "C-P", "radicals_formed": "[CH3] (methyl radical) + C[P]NC(=O)NF", "bond_dissociation_enthalpy_ev": 3.267}
{"bond": "C-N", "radicals_formed": "CP(C)N[C]=O + [NH]F", "bond_dissociation_enthalpy_ev": 3.441}
{"bond": "N-P", "radicals_formed": "C[P]C + [NH]C(=O)NF", "bond_dissociation_enthalpy_ev": 3.992}
{"bond": "N-H", "radicals_formed": "CP(C)NC(=O)[N]F + [H] (hydrogen atom)", "bond_dissociation_enthalpy_ev": 4.047}
{"bond": "N-H", "radicals_formed": "CP(C)[N]C(=O)NF + [H] (hydrogen atom)", "bond_dissociation_enthalpy_ev": 4.074}
{"bond": "C-H", "radicals_formed": "[CH2]P(C)NC(=O)NF + [H] (hydrogen atom)", "bond_dissociation_enthalpy_ev": 4.305}

## O=Cc1ncc(F)cn1

{"bond": "C-H", "radicals_formed": "O=[C]c1ncc(F)cn1 + [H] (hydrogen atom)", "bond_dissociation_enthalpy_ev": 3.995}
{"bond": "C-C", "radicals_formed": "[CH]=O (formyl radical) + Fc1cn[c]nc1", "bond_dissociation_enthalpy_ev": 4.005}
{"bond": "C-H", "radicals_formed": "O=Cc1n[c]c(F)cn1 + [H] (hydrogen atom)", "bond_dissociation_enthalpy_ev": 4.668}
{"bond": "C-F", "radicals_formed": "O=Cc1nc[c]cn1 + [F] (fluorine atom)", "bond_dissociation_enthalpy_ev": 5.426}

## O=C(O)n1nnnc1F

{"bond": "C-N", "radicals_formed": "O=[C]O + FC1=NN=N[N]1", "bond_dissociation_enthalpy_ev": 3.949}
{"bond": "C-O", "radicals_formed": "O=[C]n1nnnc1F + [OH] (hydroxyl radical)", "bond_dissociation_enthalpy_ev": 4.851}
{"bond": "O-H", "radicals_formed": "[O]C(=O)n1nnnc1F + [H] (hydrogen atom)", "bond_dissociation_enthalpy_ev": 4.965}
{"bond": "C-F", "radicals_formed": "O=C(O)n1[c]nnn1 + [F] (fluorine atom)", "bond_dissociation_enthalpy_ev": 5.562}